Geometry and vibrations (computed, isolated molecules, Å, at the energy minimum)

O=C(CCc1nnsn1)c1cnnc2ncncc12, C10H7N7OS

26
C10H7N7OS
N 0.566 0.919 -3.582
H -1.737 -1.623 -0.195
H -0.374 -2.484 2.408
O 1.260 -1.200 0.923
C 0.431 -0.421 -1.139
H -0.646 -1.823 -2.363
H -0.714 -3.045 -0.008
H -2.065 -2.770 2.039
N -1.433 0.361 1.697
N 2.231 2.708 -0.286
N 1.695 2.680 -2.625
C 2.213 3.218 -1.553
N -2.260 0.623 3.976
C -0.903 -2.037 0.369
H 1.688 1.105 0.872
H 2.682 4.186 -1.666
N -2.035 -0.614 3.679
C -1.228 -2.098 1.853
C -1.569 -0.749 2.397
C -0.116 -0.882 -2.310
C 0.347 -1.213 0.126
C 1.683 1.532 -0.121
S -1.891 1.570 2.671
C 1.116 1.463 -2.454
C 1.090 0.825 -1.205
N -0.030 -0.231 -3.502

Harmonic vibrations (cm^-1): 12, 21, 38, 80, 84, 152, 160, 178, 195, 222, 273, 280, 355, 396, 450, 457, 483, 529, 541, 548, 583, 604, 619, 651, 663, 689, 701, 746, 826, 840, 848, 858, 880, 915, 946, 949, 965, 993, 1016, 1030, 1034, 1065, 1126, 1166, 1170, 1183, 1217, 1248, 1284, 1291, 1297, 1323, 1388, 1395, 1407, 1410, 1451, 1467, 1474, 1504, 1512, 1566, 1609, 1639, 1752, 3050, 3072, 3110, 3121, 3198, 3201, 3208
Zero-point energy: 464.8 kJ/mol
Entropy at 298.15 K (vibrations below 60 cm^-1 counted as 60): 517.0 J/(mol K)
Rotational constants (GHz): 0.620, 0.239, 0.199

O=C(CCl)[C@H]1C[C@H](OC(F)(F)F)CN[C@H]1Cc1ccccc1, C15H17ClF3NO2

39
C15H17ClF3NO2
O 0.788 3.518 -1.261
H 0.087 2.613 1.225
C 1.508 2.595 -0.409
H 1.883 -1.518 -0.990
O -1.120 0.461 2.121
C -0.651 -3.402 2.161
H 2.879 1.022 -0.765
C -1.167 -4.085 -0.087
H 1.253 1.325 1.271
C -0.340 -3.083 -0.577
H 2.673 2.120 -2.137
C 1.175 -1.104 -0.267
Cl -3.103 -0.165 -1.151
H -1.685 -4.740 -0.773
C 0.335 -2.221 0.292
C 0.611 1.896 0.598
C 0.249 4.599 -0.697
H -3.328 -0.242 1.191
C 0.341 -0.038 -1.013
H -2.275 -1.528 0.575
F 0.024 5.499 -1.640
C -1.330 -4.244 1.287
C 0.178 -2.400 1.665
C -0.383 0.969 -0.093
C -2.520 -0.470 0.503
H 1.767 -0.656 0.532
F 1.036 5.155 0.234
H 1.517 0.169 -2.668
H -1.017 1.558 -0.761
N 1.112 0.764 -1.959
C 2.140 1.590 -1.350
H 0.683 -1.733 2.351
H -0.221 -2.964 -1.647
C -1.303 0.340 0.929
F -0.925 4.347 -0.098
H -0.770 -3.519 3.229
H 2.290 3.154 0.104
H -0.414 -0.562 -1.600
H -1.976 -5.019 1.672

Harmonic vibrations (cm^-1): 18, 26, 31, 38, 68, 80, 95, 109, 116, 132, 151, 181, 212, 230, 256, 322, 337, 356, 381, 404, 413, 438, 448, 451, 484, 505, 526, 543, 579, 603, 624, 626, 634, 681, 701, 712, 729, 760, 813, 829, 840, 862, 882, 885, 901, 917, 931, 952, 974, 990, 993, 1008, 1019, 1024, 1049, 1050, 1088, 1102, 1118, 1146, 1167, 1168, 1175, 1184, 1198, 1202, 1207, 1222, 1235, 1253, 1282, 1288, 1301, 1312, 1318, 1327, 1336, 1347, 1362, 1384, 1394, 1409, 1422, 1426, 1450, 1480, 1488, 1497, 1501, 1506, 1533, 1630, 1653, 1752, 2963, 3028, 3052, 3065, 3071, 3088, 3090, 3093, 3102, 3129, 3161, 3166, 3179, 3189, 3198, 3209, 3546
Zero-point energy: 808.2 kJ/mol
Entropy at 298.15 K (vibrations below 60 cm^-1 counted as 60): 610.1 J/(mol K)
Rotational constants (GHz): 0.517, 0.149, 0.140

O=C(CCl)[C@H]1CC[C@H]2CC[C@H]([N+](=O)[O-])[C@H]2CC1, C12H18ClNO3

35
C12H18ClNO3
H -2.759 2.486 -1.257
H 1.190 -2.560 -0.870
H 0.567 -0.218 -1.533
H -1.713 2.383 0.886
C 1.383 1.469 -0.445
H 0.311 -3.235 1.958
O 3.419 -2.870 -0.206
H 1.964 1.615 0.469
C 0.081 -3.157 0.896
H -0.361 1.672 1.724
C 0.923 -0.882 0.497
C 1.272 -0.030 -0.720
C -1.422 0.283 0.460
H -1.429 -2.276 -0.372
H -0.043 -4.159 0.488
O -0.223 1.895 -2.662
C -1.113 -2.236 0.675
Cl -1.965 4.641 -0.771
C 0.073 2.237 -0.300
H 1.577 -0.586 1.320
H -2.412 0.172 0.909
H -0.524 -0.746 2.082
C 1.183 -2.378 0.202
O 2.746 -2.894 1.854
H -1.566 0.158 -0.619
H 0.314 3.262 -0.002
H 1.950 1.926 -1.256
H 2.245 -0.372 -1.083
H -1.973 -2.494 1.290
C -0.641 2.371 -1.630
C -0.553 -0.846 0.993
C -0.885 1.684 0.765
C -1.973 3.109 -1.681
N 2.558 -2.758 0.655
H -2.199 3.334 -2.717

Harmonic vibrations (cm^-1): 19, 24, 42, 60, 83, 106, 141, 160, 188, 211, 265, 283, 310, 316, 339, 383, 400, 435, 448, 517, 526, 530, 556, 588, 654, 703, 745, 762, 781, 832, 852, 861, 872, 905, 914, 935, 968, 983, 990, 995, 1018, 1044, 1058, 1094, 1097, 1129, 1139, 1148, 1172, 1192, 1195, 1211, 1216, 1232, 1254, 1276, 1283, 1297, 1313, 1316, 1341, 1348, 1353, 1360, 1371, 1378, 1383, 1388, 1403, 1406, 1411, 1414, 1465, 1482, 1490, 1499, 1506, 1508, 1512, 1606, 1761, 3012, 3019, 3025, 3031, 3033, 3035, 3040, 3050, 3062, 3070, 3083, 3085, 3087, 3091, 3104, 3109, 3131, 3170
Zero-point energy: 777.5 kJ/mol
Entropy at 298.15 K (vibrations below 60 cm^-1 counted as 60): 536.5 J/(mol K)
Rotational constants (GHz): 0.998, 0.198, 0.184

O=C(CCl)[C@H]1CC[C@H]2CC[C@H]([N+](=O)[O-])[C@@H]2CC1, C12H18ClNO3

35
C12H18ClNO3
H 3.059 -0.819 1.269
H 0.038 2.349 -0.058
N -0.945 -1.760 2.429
H -1.145 -0.081 -1.390
H -1.195 1.243 1.909
O -1.792 -1.459 3.257
O -1.113 -2.559 1.518
C 1.774 0.198 -0.815
C 2.253 -1.510 1.008
C -0.782 1.635 -0.166
H 0.815 -0.130 -2.713
H -1.701 2.222 -0.187
H -3.219 2.020 -3.550
O -0.853 2.621 -3.128
Cl -3.774 0.752 -1.637
H 1.149 0.754 1.722
C -0.863 0.689 1.029
H -1.641 -0.050 0.816
H 2.691 -2.322 0.431
H 2.202 -2.023 3.144
C 1.185 -0.743 0.229
C -2.735 1.217 -3.007
H 2.638 -0.280 -1.281
H 1.200 1.547 -2.389
H 0.505 -1.461 -0.239
H -2.640 0.340 -3.645
H 2.166 1.077 -0.294
H 1.158 -3.011 2.130
C 0.448 -0.008 1.358
C 0.821 0.633 -1.930
C -1.347 1.663 -2.579
C 0.372 -1.040 2.502
C -0.629 0.875 -1.502
C 1.546 -2.006 2.277
H 0.354 -0.572 3.480

Harmonic vibrations (cm^-1): 21, 33, 42, 55, 71, 101, 120, 155, 182, 199, 235, 260, 284, 308, 335, 347, 394, 415, 456, 481, 510, 549, 587, 653, 662, 671, 745, 791, 799, 818, 844, 861, 869, 902, 922, 952, 961, 968, 982, 1012, 1037, 1048, 1057, 1088, 1105, 1122, 1128, 1156, 1164, 1177, 1207, 1216, 1237, 1250, 1272, 1279, 1287, 1306, 1313, 1316, 1331, 1334, 1346, 1355, 1359, 1373, 1382, 1393, 1406, 1408, 1416, 1423, 1464, 1483, 1490, 1494, 1496, 1506, 1511, 1607, 1767, 2992, 3018, 3029, 3030, 3031, 3038, 3043, 3049, 3064, 3077, 3078, 3082, 3086, 3094, 3105, 3132, 3145, 3169
Zero-point energy: 777.1 kJ/mol
Entropy at 298.15 K (vibrations below 60 cm^-1 counted as 60): 543.1 J/(mol K)
Rotational constants (GHz): 0.648, 0.280, 0.218